## Calculated vibrations (isolated molecules, harmonic)

### C#C[C@H]1NC[C@@H](C(=O)OC)CC[C@H]1O, C10H15NO3

Vibrational wavenumbers, cm⁻¹: 18, 49, 69, 118, 133, 156, 166, 207, 220, 259, 286, 294, 339, 349, 355, 375, 391, 441, 513, 582, 632, 644, 654, 666, 670, 736, 767, 812, 850, 880, 906, 945, 970, 1024, 1039, 1070, 1089, 1095, 1146, 1172, 1181, 1186, 1192, 1219, 1235, 1267, 1280, 1312, 1327, 1333, 1347, 1369, 1382, 1392, 1407, 1422, 1431, 1478, 1491, 1495, 1496, 1500, 1509, 1517, 1789, 2153, 3021, 3045, 3047, 3065, 3067, 3076, 3083, 3090, 3096, 3101, 3146, 3178, 3456, 3564, 3788
Zero-point energy: 153.9 kcal/mol
Entropy at 298.15 K (vibrations below 60 cm^-1 counted as 60): 494.1 J/(mol K)
Rotational constants (GHz): 1.132, 0.432, 0.425

### CC(=O)/C=C/C=C/C=C/c1ccc(N)cc1, C14H15NO

Vibrational wavenumbers, cm⁻¹: 23, 32, 36, 59, 104, 124, 145, 147, 197, 202, 220, 263, 294, 328, 333, 395, 401, 412, 421, 476, 518, 547, 570, 574, 599, 614, 653, 730, 806, 815, 825, 831, 840, 868, 871, 902, 942, 956, 970, 990, 1011, 1029, 1030, 1047, 1088, 1147, 1166, 1177, 1198, 1212, 1248, 1275, 1280, 1314, 1321, 1327, 1330, 1334, 1360, 1379, 1397, 1472, 1480, 1489, 1556, 1618, 1632, 1648, 1660, 1673, 1678, 1723, 3047, 3118, 3136, 3138, 3151, 3158, 3160, 3165, 3168, 3172, 3174, 3185, 3195, 3573, 3677
Zero-point energy: 159.5 kcal/mol
Entropy at 298.15 K (vibrations below 60 cm^-1 counted as 60): 535.3 J/(mol K)
Rotational constants (GHz): 2.975, 0.113, 0.109